Calculated heats of reaction (isolated molecules, 298.15 K, from a machine-learned potential, ±0.03 eV)

reaction                                                                                type                                             ΔH (eV)  ΔG (eV)  log10 K
c1occ2c1CCN2 + ClCl (chlorine) -> Clc1occ2c1NCC2 + Cl (hydrogen chloride)               chlorination of the aromatic ring                -1.163   -1.150   19.4
c1occ2c1CCN2 + ClCl (chlorine) -> ClC1Cc2cocc2N1 + Cl (hydrogen chloride)               chlorination of a saturated carbon               -1.490   -1.467   24.8
c1occ2c1CCN2 + O[N+](=O)[O-] (nitric acid) -> O=[N+]([O-])c1occ2c1CCN2 + O (water)      nitration of the aromatic ring with nitric acid  -1.200   -1.149   19.4
c1occ2c1CCN2 + ClCl (chlorine) -> Clc1occ2c1CCN2 + Cl (hydrogen chloride)               chlorination of the aromatic ring                -1.186   -1.171   19.8
c1occ2c1CCNC2 + O[N+](=O)[O-] (nitric acid) -> O=[N+]([O-])c1occ2c1CNCC2 + O (water)    nitration of the aromatic ring with nitric acid  -1.233   -1.169   19.8
c1occ2c1CCNC2 + ClCl (chlorine) -> ClC1CNCc2cocc21 + Cl (hydrogen chloride)             chlorination of a saturated carbon               -1.351   -1.328   22.4
c1occ2c1CCNC2 + ClCl (chlorine) -> ClC1Cc2cocc2CN1 + Cl (hydrogen chloride)             chlorination of a saturated carbon               -1.553   -1.527   25.8
c1occ2c1CCNC2 + ClCl (chlorine) -> Clc1occ2c1CCNC2 + Cl (hydrogen chloride)             chlorination of the aromatic ring                -1.205   -1.189   20.1
c1occ2c1COCN2 + O[N+](=O)[O-] (nitric acid) -> O=[N+]([O-])c1occ2c1NCOC2 + O (water)    nitration of the aromatic ring with nitric acid  -1.401   -1.353   22.9
c1occ2c1COCN2 + O[N+](=O)[O-] (nitric acid) -> O=[N+]([O-])c1occ2c1COCN2 + O (water)    nitration of the aromatic ring with nitric acid  -1.219   -1.159   19.6
c1occ2c1COCN2 + ClCl (chlorine) -> Clc1occ2c1NCOC2 + Cl (hydrogen chloride)             chlorination of the aromatic ring                -1.183   -1.168   19.7
c1occ2c1COCN2 + ClCl (chlorine) -> Clc1occ2c1COCN2 + Cl (hydrogen chloride)             chlorination of the aromatic ring                -1.194   -1.178   19.9
c1onc2c1CCCCC2 + O[N+](=O)[O-] (nitric acid) -> O=[N+]([O-])c1onc2c1CCCCC2 + O (water)  nitration of the aromatic ring with nitric acid  -0.988   -0.935   15.8
c1onc2c1CCCCC2 + ClCl (chlorine) -> ClC1CCCCc2nocc21 + Cl (hydrogen chloride)           chlorination of a saturated carbon               -1.295   -1.268   21.4
c1onc2c1CCCCC2 + ClCl (chlorine) -> ClC1CCc2conc2CC1 + Cl (hydrogen chloride)           chlorination of a saturated carbon               -1.370   -1.338   22.6
c1onc2c1CCCCC2 + ClCl (chlorine) -> Clc1onc2c1CCCCC2 + Cl (hydrogen chloride)           chlorination of the aromatic ring                -1.190   -1.172   19.8
c1onc2c1CCCN2 + O[N+](=O)[O-] (nitric acid) -> O=[N+]([O-])c1onc2c1CCCN2 + O (water)    nitration of the aromatic ring with nitric acid  -1.052   -1.001   16.9
c1onc2c1CCCN2 + ClCl (chlorine) -> Clc1onc2c1CCCN2 + Cl (hydrogen chloride)             chlorination of the aromatic ring                -1.202   -1.185   20.0
c1onc2c1CCCN2 + ClCl (chlorine) -> ClC1CCNc2nocc21 + Cl (hydrogen chloride)             chlorination of a saturated carbon               -1.307   -1.283   21.7
c1onc2c1CCCN2 + ClCl (chlorine) -> ClC1CCc2conc2N1 + Cl (hydrogen chloride)             chlorination of a saturated carbon               -1.495   -1.467   24.8